Computed acidities of CC(=O)c1cccc(OC[N+](=O)[O-])c1 (gas phase, 298.15 K, from a machine-learned potential, ±2 kJ/mol)

| ion formed | atom | deprotonation enthalpy (kJ/mol) |
| --- | --- | --- |
| CC(=O)c1cccc(O[CH-][N+](=O)[O-])c1 | C | 1439 |
| [CH2-]C(=O)c1cccc(OC[N+](=O)[O-])c1 | C | 1492 |